**Geometry and vibrations, calculated (isolated molecules, Å, at the energy minimum)**

**FC(F)NN[C@@H]1CCC[C@@H]2CNCS[C@@H]2C1, C10H19F2N3S**

Harmonic vibrations (cm^-1): 40, 52, 62, 99, 125, 145, 151, 191, 231, 242, 272, 285, 300, 352, 378, 398, 417, 456, 469, 507, 554, 579, 616, 638, 682, 688, 714, 770, 800, 820, 825, 862, 873, 905, 926, 938, 951, 996, 1012, 1022, 1043, 1050, 1080, 1106, 1114, 1140, 1148, 1159, 1170, 1185, 1203, 1212, 1232, 1243, 1260, 1282, 1284, 1300, 1307, 1314, 1340, 1353, 1366, 1371, 1383, 1387, 1393, 1399, 1401, 1412, 1424, 1476, 1478, 1481, 1492, 1493, 1503, 1507, 1514, 1562, 2934, 2954, 3000, 3009, 3024, 3030, 3037, 3048, 3053, 3066, 3068, 3082, 3084, 3095, 3114, 3158, 3453, 3499, 3535
Zero-point energy: 796 kJ/mol
Entropy at 298.15 K (vibrations below 60 cm^-1 counted as 60): 515.4 J/(mol K)
Rotational constants (GHz): 0.721, 0.313, 0.262

35
C10H19F2N3S
H 3.86 -1.85 1.61
H 0.60 -0.90 -2.70
C -1.24 0.77 -1.00
H 1.49 0.00 0.72
C 1.05 -1.43 -0.69
H -0.84 -2.12 -1.34
C -1.34 -0.47 -0.10
C 1.24 0.94 -1.77
C 0.10 1.50 -0.92
C -2.47 1.21 1.69
F 3.15 -0.48 2.87
H -0.06 2.54 -1.21
C -0.44 -1.66 -0.43
H -3.41 0.68 1.55
N 1.80 -1.80 1.54
C -2.39 1.72 -0.66
H -2.37 -0.84 -0.18
H 1.01 -1.62 2.16
H -2.45 1.65 2.69
H 2.18 1.30 -1.35
C 3.00 -1.70 2.26
H -1.40 0.42 -2.03
F 2.99 -2.60 3.26
H -2.89 3.00 0.84
C 1.31 -0.58 -1.93
H 0.39 1.55 0.13
N -2.25 2.24 0.69
H 1.47 -2.42 -0.88
H -2.37 2.56 -1.35
H -3.34 1.19 -0.80
S -1.15 -0.02 1.66
H 1.18 1.37 -2.78
N 1.83 -0.91 0.43
H 2.31 -0.83 -2.32
H -0.55 -2.41 0.36

**FC(F)NN[C@@H]1CCC[C@H]2CNCS[C@H]2C1, C10H19F2N3S**

Harmonic vibrations (cm^-1): 30, 46, 53, 88, 98, 130, 140, 175, 223, 251, 272, 282, 310, 339, 372, 392, 422, 452, 479, 516, 524, 560, 603, 629, 644, 702, 714, 771, 808, 822, 861, 880, 885, 905, 941, 957, 964, 997, 1005, 1034, 1041, 1066, 1081, 1106, 1114, 1141, 1154, 1165, 1169, 1175, 1197, 1225, 1235, 1240, 1255, 1274, 1288, 1295, 1315, 1316, 1331, 1354, 1357, 1371, 1380, 1382, 1388, 1398, 1414, 1418, 1424, 1476, 1477, 1482, 1493, 1495, 1498, 1505, 1515, 1550, 2927, 2955, 2988, 2989, 3016, 3023, 3028, 3036, 3042, 3066, 3071, 3080, 3087, 3101, 3112, 3160, 3453, 3466, 3526
Zero-point energy: 795 kJ/mol
Entropy at 298.15 K (vibrations below 60 cm^-1 counted as 60): 522.6 J/(mol K)
Rotational constants (GHz): 1.013, 0.212, 0.192

35
C10H19F2N3S
H -0.57 -2.78 3.11
H -1.24 -0.17 -2.92
C -1.00 -1.30 -1.10
C -1.17 0.03 -1.84
C -0.40 0.96 0.91
C 2.77 3.75 -1.19
H 1.28 0.22 -0.20
H -2.14 0.45 -1.56
N -0.71 -3.44 1.09
H 1.92 4.35 -1.47
H -2.50 -2.53 1.78
H -1.32 1.49 0.67
H -2.54 -0.73 0.25
H -0.48 2.07 -1.80
C 0.59 1.07 -0.26
N 2.40 2.41 -1.00
C -0.75 -0.47 1.33
H 3.21 1.85 -0.73
H -1.53 -2.08 -1.65
F 3.31 4.31 -0.05
C -0.07 1.07 -1.63
H -2.53 -3.18 0.13
H 0.03 1.46 1.78
H -1.34 -0.41 2.25
C -1.91 -2.65 0.86
H -0.97 -4.40 1.28
H 0.87 -3.59 2.44
H 0.72 0.93 -2.37
C -1.58 -1.26 0.32
C 0.05 -2.92 2.20
N 1.33 2.32 -0.07
F 3.74 3.81 -2.12
H 1.70 2.35 0.87
S 0.79 -1.34 1.78
H 0.04 -1.62 -1.07

**CN1CCCN[C@@H]1C(F)(F)F, C6H11F3N2**

Harmonic vibrations (cm^-1): 44, 92, 167, 202, 258, 260, 316, 323, 351, 382, 447, 461, 502, 552, 571, 593, 721, 789, 847, 878, 918, 921, 980, 1025, 1059, 1088, 1133, 1146, 1172, 1179, 1206, 1218, 1227, 1276, 1292, 1301, 1324, 1345, 1379, 1394, 1411, 1431, 1469, 1483, 1496, 1506, 1514, 1518, 1522, 2912, 2944, 2968, 3036, 3041, 3086, 3091, 3100, 3106, 3160, 3498
Zero-point energy: 476 kJ/mol
Entropy at 298.15 K (vibrations below 60 cm^-1 counted as 60): 409.6 J/(mol K)
Rotational constants (GHz): 1.772, 0.910, 0.697

22
C6H11F3N2
C 0.35 1.62 -1.60
H 2.01 0.48 0.02
F 1.19 1.46 -2.62
F -0.81 2.03 -2.12
C 0.20 0.31 -0.81
N -0.57 0.49 0.42
H 1.17 -0.78 2.13
H -2.41 1.01 1.20
H -1.26 -1.52 0.44
H -1.26 -0.67 1.99
H -0.30 -0.39 -1.50
H 1.06 -2.21 -0.57
C -1.90 1.05 0.24
N 1.53 -0.19 -0.56
F 0.82 2.61 -0.83
C 0.67 -1.41 1.39
C -0.69 -0.82 1.08
H 2.52 -1.79 0.32
H 0.54 -2.40 1.83
H -2.50 0.50 -0.50
H -1.84 2.09 -0.06
C 1.49 -1.48 0.12